## Reaction thermochemistry, computed (gas phase, 298.15 K, from a machine-learned potential, ±0.6 kcal/mol)

reaction: type | heat of reaction (kcal/mol) | Gibbs energy of reaction (kcal/mol)
CC1CN(N)C(=O)C1Cl + hydrogen chloride, Cl ⇌ CC1CC(=O)N(N)C1 + chlorine, ClCl: reverse of the chlorination of a saturated carbon | 27.0 | 26.5